# Conformers (computed, gas phase, atoms numbered as in the SMILES, hydrogens last, machine-learned potential, ±0.4 kJ/mol)

## N[C@@H]1C[C@@H](C(F)(F)F)C[C@@H]2CCC[C@H]21

conformer	shape	ΔE (kJ/mol)
1	H15-N1-C2-C3 -179°; C3-C4-C5-F6 -176°; N1 on C2 equatorial; C5 on C4 axial; C11 on C10 equatorial; C13 on C14 equatorial	0.00
2	H15-N1-C2-C3 -68°; C3-C4-C5-F6 178°	13.08
3	H15-N1-C2-C3 61°; C3-C4-C5-F6 178°	17.37

## N[C@@H]1C[C@@H](C(F)(F)F)C[C@H]2CCC[C@H]21

conformer	shape	ΔE (kJ/mol)
1	H15-N1-C2-C3 179°; C3-C4-C5-F6 61°; N1 on C2 axial; C5 on C4 equatorial; C11 on C10 equatorial; C13 on C14 axial	0.00
2	H15-N1-C2-C3 -51°; C3-C4-C5-F6 -178°; N1 on C2 axial; C5 on C4 equatorial; C11 on C10 equatorial; C13 on C14 axial	5.87
3	H15-N1-C2-C3 -64°; C3-C4-C5-F6 60°	11.17
4	H15-N1-C2-C3 176°; C3-C4-C5-F6 178°	12.70
5	H15-N1-C2-C3 -178°; C3-C4-C5-F6 -59°	13.90